## Calculated vibrations of CN1[C@@H](N)CC[C@@H](Cl)[C@]2([Si](C)(C)C)C[C@@H]12, C11H23ClN2Si (isolated molecules, harmonic)

Harmonic vibrations (cm^-1): 46, 73, 100, 110, 116, 135, 150, 172, 186, 196, 208, 217, 229, 238, 247, 256, 283, 288, 298, 315, 324, 400, 414, 453, 466, 489, 509, 592, 644, 670, 686, 694, 697, 736, 768, 777, 788, 803, 857, 866, 870, 875, 893, 904, 925, 960, 1008, 1032, 1036, 1050, 1064, 1082, 1138, 1155, 1162, 1191, 1199, 1229, 1241, 1260, 1274, 1284, 1290, 1292, 1312, 1334, 1362, 1372, 1379, 1395, 1432, 1447, 1453, 1455, 1463, 1466, 1470, 1476, 1484, 1489, 1490, 1498, 1511, 1517, 1636, 2947, 2970, 3013, 3024, 3027, 3028, 3033, 3056, 3064, 3068, 3079, 3101, 3107, 3108, 3117, 3121, 3125, 3126, 3147, 3154, 3216, 3485, 3580
Zero-point energy: 8.992 eV
Entropy at 298.15 K (vibrations below 60 cm^-1 counted as 60): 561.9 J/(mol K)
Rotational constants (GHz): 0.622, 0.447, 0.376